Effects of one substituent (computed, gas phase, 298.15 K, machine-learned potential, ±2 kJ/mol)

**Bond dissociation enthalpy**

substituent	molecule	product	bond dissociation enthalpy (kJ/mol)
phenyl	O=Cc1ccc2nc(-c3ccccc3)[nH]c2c1	O=Cc1[c]cc2nc(-c3ccccc3)[nH]c2c1 + [H]	475.8
methoxy	COc1nc2ccc(C=O)cc2[nH]1	COc1nc2c[c]c(C=O)cc2[nH]1 + [H]	475.9
H	O=Cc1ccc2nc[nH]c2c1	O=Cc1[c]cc2nc[nH]c2c1 + [H]	476.0
methylthio	CSc1nc2ccc(C=O)cc2[nH]1	CSc1nc2c[c]c(C=O)cc2[nH]1 + [H]	476.1
vinyl	C=Cc1nc2ccc(C=O)cc2[nH]1	C=Cc1nc2c[c]c(C=O)cc2[nH]1 + [H]	476.1

**Proton affinity**

substituent	molecule	product	proton affinity (kJ/mol)
chloro	CCc1cccc(OCCl)c1	CCc1cccc([OH+]CCl)c1	762.0
methoxy	CCc1cccc(OCOC)c1	CCc1cccc([OH+]COC)c1	806.6
methylthio	CCc1cccc(OCSC)c1	CCc1cccc([OH+]CSC)c1	815.5
phenyl	CCc1cccc(OCc2ccccc2)c1	CCc1cccc([OH+]Cc2ccccc2)c1	827.2
acetyl	CCc1cccc(OCC(C)=O)c1	CCc1cccc([OH+]CC(C)=O)c1	831.8

substituent	molecule	product	proton affinity (kJ/mol)
fluoro	CC(O)(F)C#N	CC([OH2+])(F)C#N	665.9
trifluoromethyl	CC(O)(C#N)C(F)(F)F	CC([OH2+])(C#N)C(F)(F)F	668.5
formyl	CC(O)(C#N)C=O	CC([OH2+])(C#N)C=O	721.4
propynyl	CC#CC(C)(O)C#N	CC#CC(C)([OH2+])C#N	742.8
methoxymethyl	COCC(C)(O)C#N	COCC(C)([OH2+])C#N	773.5